Isomers, computed (gas phase, 298.15 K)

C8H12O5S (±0.03 eV):

| isomer | relative enthalpy (eV) |
| --- | --- |
| C=C[C@H](OC(=O)CC(=O)OC)[S@@](C)=O | 1.574 |
| CS(=O)(=O)[C@H]1CCC(=O)[C@H](C(=O)O)C1 | 0.000 |

C7H15NO2 (±0.009 eV):

| isomer | relative enthalpy (eV) |
| --- | --- |
| CO[C@H]1CCC[C@@H](CN)O1 | 0.057 |
| CO[C@H]1CCC[C@H](CN)O1 | 0.000 |

C8H7F3O (±0.02 eV):

| isomer | relative enthalpy (eV) |
| --- | --- |
| C#CC[C@H]1[C@H]2[C@@H](OC(F)(F)F)[C@@H]12 | 2.412 |
| CC#C[C@H]1[C@H]2[C@H](OC(F)(F)F)[C@@H]12 | 2.298 |
| FC(F)(F)O[C@@H]1[C@H]2C=CC=C[C@H]21 | 0.000 |